# Calculated bond strengths (gas phase, 298.15 K, ±0.5 kcal/mol)

## CS(=O)C1CCCC1=O

bond: radicals formed | bond dissociation enthalpy (kcal/mol)
C-S: [CH3] (methyl radical) + O=[S]C1CCCC1=O | 55.7
C-S: C[S]=O + O=C1[CH]CCC1 | 46.1
C-H: [CH2]S(=O)C1CCCC1=O + [H] (hydrogen atom) | 101.7
C-H: CS(=O)[C]1CCCC1=O + [H] (hydrogen atom) | 90.2
C-H: CS(=O)C1[CH]CCC1=O + [H] (hydrogen atom) | 96.3
C-H: CS(=O)C1C[CH]CC1=O + [H] (hydrogen atom) | 98.4
C-H: CS(=O)C1CC[CH]C1=O + [H] (hydrogen atom) | 91.1

## CCOc1sncc1Cl

C-C: [CH3] (methyl radical) + [CH2]Oc1sncc1Cl | 90.7
C-O: [CH2]C (ethyl radical) + [O]c1sncc1Cl | 59.7
C-O: CC[O] + Clc1[c]snc1 | 104.4
C-Cl: CCOc1[c]cns1 + [Cl] (chlorine atom) | 97.4
C-H: [CH2]COc1sncc1Cl + [H] (hydrogen atom) | 102.9
C-H: C[CH]Oc1sncc1Cl + [H] (hydrogen atom) | 97.2
C-H: CCOc1sn[c]c1Cl + [H] (hydrogen atom) | 111.5

## N#CC=CCCN

C-C: [C]#N + [CH]=CCCN | 133.5
C-C: [CH]=CC#N + [CH2]CN | 105.7
C-C: [CH2]C=CC#N + [CH2]N | 66.4
C-N: [CH2]CC=CC#N + [NH2] (amino radical) | 86.7
C-H: N#C[C]=CCCN + [H] (hydrogen atom) | 107.2
C-H: N#CC=[C]CCN + [H] (hydrogen atom) | 109.7
C-H: N#CC=C[CH]CN + [H] (hydrogen atom) | 84.6
C-H: N#CC=CC[CH]N + [H] (hydrogen atom) | 92.1
N-H: N#CC=CCC[NH] + [H] (hydrogen atom) | 99.8